Calculated reaction enthalpies from bond strengths (gas phase, 298.15 K, bond dissociation enthalpies in kJ/mol, machine-learned potential, ±1.9 kJ/mol)

ClCCCC1CC1 + S → SCCCCl + C1CC1; broken C-C in ClCCCC1CC1 414.4, S-H in S 380.5; formed C-S in SCCCCl 316.0, C-H in C1CC1 454.7; ΔH 794.9 - 770.7 = 24.2 kJ/mol